Computed conformers (gas phase, atoms numbered as in the SMILES, hydrogens last, from a machine-learned potential, ±0.4 kJ/mol):

CN[C@H](C(=O)N([C@H]1CN[C@@](F)([N+](=O)[O-])[C@H]1Cl)C(F)(F)F)C(F)F

conformer: shape | relative energy (kJ/mol)
1: C1-N2-C3-C4 -77°; N2-C3-C4-O5 -24°; C3-C4-N6-C7 179°; C4-N6-C7-C8 173°; N9-C10-N12-O13 3° | 0.00
2: C1-N2-C3-C4 -158°; N2-C3-C4-O5 -119°; C3-C4-N6-C7 -162°; C4-N6-C7-C8 159°; N9-C10-N12-O13 4° | 2.25
3: C1-N2-C3-C4 -158°; N2-C3-C4-O5 -99°; C3-C4-N6-C7 -171°; C4-N6-C7-C8 164°; N9-C10-N12-O13 3° | 3.28
4: C1-N2-C3-C4 61°; N2-C3-C4-O5 -108°; C3-C4-N6-C7 -6°; C4-N6-C7-C8 140°; N9-C10-N12-O13 4° | 9.99
5: C1-N2-C3-C4 -157°; N2-C3-C4-O5 -126°; C3-C4-N6-C7 -148°; C4-N6-C7-C8 -38°; N9-C10-N12-O13 -178° | 11.15

CN[C@H](C(=O)N([C@H]1CN[C@@](F)([N+](=O)[O-])[C@@H]1Cl)C(F)(F)F)C(F)F

1: C1-N2-C3-C4 -73°; N2-C3-C4-O5 -47°; C3-C4-N6-C7 179°; C4-N6-C7-C8 -64°; N9-C10-N12-O13 167° | 0.00
2: C1-N2-C3-C4 -69°; N2-C3-C4-O5 -42°; C3-C4-N6-C7 177°; C4-N6-C7-C8 -61°; N9-C10-N12-O13 114° | 3.74
3: C1-N2-C3-C4 -74°; N2-C3-C4-O5 -48°; C3-C4-N6-C7 179°; C4-N6-C7-C8 -61°; N9-C10-N12-O13 -65° | 4.15
4: C1-N2-C3-C4 -69°; N2-C3-C4-O5 -40°; C3-C4-N6-C7 176°; C4-N6-C7-C8 -54°; N9-C10-N12-O13 -129° | 7.36
5: C1-N2-C3-C4 -159°; N2-C3-C4-O5 -130°; C3-C4-N6-C7 -162°; C4-N6-C7-C8 -72°; N9-C10-N12-O13 -65° | 10.65

CC(=O)O[C@H](C)OC(F)(F)F

1: C1-C2-O4-C5 -176°; C2-O4-C5-C6 -94°; O4-C5-O7-C8 -91°; C5-O7-C8-F9 -65° | 0.00
2: C1-C2-O4-C5 -176°; C2-O4-C5-C6 -158°; O4-C5-O7-C8 -142°; C5-O7-C8-F9 -176° | 3.40
3: C1-C2-O4-C5 -177°; C2-O4-C5-C6 -88°; O4-C5-O7-C8 80°; C5-O7-C8-F9 -166° | 10.82
4: C1-C2-O4-C5 176°; C2-O4-C5-C6 61°; O4-C5-O7-C8 -72°; C5-O7-C8-F9 -52° | 11.99

CS/C=C/OP(=O)(O)O

1: C1-S2-C3-C4 -125°; C3-C4-O5-P6 157°; C4-O5-P6-O7 43°; O5-P6-O8-H15 -97°; O5-P6-O9-H16 153° | 0.00
2: C1-S2-C3-C4 130°; C3-C4-O5-P6 -25°; C4-O5-P6-O7 57°; O5-P6-O8-H15 147°; O5-P6-O9-H16 -106° | 0.60
3: C1-S2-C3-C4 -125°; C3-C4-O5-P6 -160°; C4-O5-P6-O7 -175°; O5-P6-O8-H15 166°; O5-P6-O9-H16 -100° | 3.94
4: C1-S2-C3-C4 125°; C3-C4-O5-P6 177°; C4-O5-P6-O7 177°; O5-P6-O8-H15 99°; O5-P6-O9-H16 -167° | 4.00
5: C1-S2-C3-C4 -125°; C3-C4-O5-P6 164°; C4-O5-P6-O7 173°; O5-P6-O8-H15 102°; O5-P6-O9-H16 -164° | 4.46

CS/C=C\OP(=O)(O)O

1: C1-S2-C3-C4 -176°; C3-C4-O5-P6 158°; C4-O5-P6-O7 40°; O5-P6-O8-H15 150°; O5-P6-O9-H16 -87° | 0.00
2: C1-S2-C3-C4 -175°; C3-C4-O5-P6 -160°; C4-O5-P6-O7 -37°; O5-P6-O8-H15 84°; O5-P6-O9-H16 -149° | 0.07
3: C1-S2-C3-C4 173°; C3-C4-O5-P6 -157°; C4-O5-P6-O7 -35°; O5-P6-O8-H15 85°; O5-P6-O9-H16 46° | 2.12
4: C1-S2-C3-C4 177°; C3-C4-O5-P6 172°; C4-O5-P6-O7 -180°; O5-P6-O8-H15 157°; O5-P6-O9-H16 -96° | 5.74
5: C1-S2-C3-C4 -180°; C3-C4-O5-P6 -179°; C4-O5-P6-O7 180°; O5-P6-O8-H15 97°; O5-P6-O9-H16 -92° | 5.96

c1cc2c(c(/N=N/[C@H]3CCCCN3)c1)C[C@H]1CCCCCC[C@H]1C2

1: C4-C5-N6-N7 156°; N6-N7-C8-C9 114°; N7 on C8 axial | 0.00
2: C4-C5-N6-N7 -166°; N6-N7-C8-C9 116°; N7 on C8 axial | 1.00
3: C4-C5-N6-N7 154°; N6-N7-C8-C9 18°; N7 on C8 axial | 3.87
4: C4-C5-N6-N7 37°; N6-N7-C8-C9 110°; N7 on C8 axial | 5.26
5: C4-C5-N6-N7 -160°; N6-N7-C8-C9 -99°; N7 on C8 equatorial | 11.20